Enthalpies of isomers, calculated (isolated molecules, 298.15 K)

C5H6ClF3OS (±2 kJ/mol):

| isomer | relative enthalpy (kJ/mol) |
| --- | --- |
| FC(F)(F)O[C@@H]1CCS[C@H]1Cl | 15 |
| FC(F)(F)O[C@@H]1CS[C@@H](Cl)C1 | 16 |
| CC[C@@]1(F)S[C@@]1(Cl)OC(F)F | 140 |
| FC(F)(F)CC(=S)OCCCl | 60 |
| O=C(CCCl)SCC(F)(F)F | 0 |

C17H22FN3O2S (±4 kJ/mol):

| isomer | relative enthalpy (kJ/mol) |
| --- | --- |
| O=C[C@@H]1[C@@H]([C@H](O)F)C[C@H]2CC[C@H](C[C@@H]3Cc4cnnnc4C3)S[C@@H]21 | 230 |
| COC(=O)[C@@H]1C[C@H](CCCc2ccc3ncsc3c2)N[C@@H](F)[C@H]1N | 0 |
| O=C(Oc1ncccn1)[C@@H]1NCC[C@@H]2CCS[C@@H]3[C@@H](F)CCC[C@@]231 | 69 |

C9H10O3 (±0.9 kJ/mol):

| isomer | relative enthalpy (kJ/mol) |
| --- | --- |
| CC#C/C=C\C(=O)CCC(=O)O | 5 |
| CC#C/C=C/C(=O)CCC(=O)O | 0 |

C12H14ClN3O4S3 (±1.4 kJ/mol):

| isomer | relative enthalpy (kJ/mol) |
| --- | --- |
| CNc1cnc(S[C@@H]2C[C@@]2(Cl)C(=O)O)c2c1S[C@@H](S(N)(=O)=O)C2 | 19 |
| CNc1cnc(S[C@@H]2C[C@]2(Cl)C(=O)O)c2c1S[C@H](S(N)(=O)=O)C2 | 0 |
| CNc1cnc(S[C@@H]2C[C@@]2(Cl)C(=O)O)c2c1S[C@H](S(N)(=O)=O)C2 | 16 |
| CNc1cnc(S[C@@H]2C[C@]2(Cl)C(=O)O)c2c1S[C@@H](S(N)(=O)=O)C2 | 21 |

C11H12F3NOS3 (±1.2 kJ/mol):

| isomer | relative enthalpy (kJ/mol) |
| --- | --- |
| CSc1csc(/C=C\[C@@H]2CCS[C@H]2OC(F)(F)F)n1 | 7 |
| CSc1csc(/C=C\[C@@H]2CCS[C@@H]2OC(F)(F)F)n1 | 0 |
| CSc1csc(/C=C/[C@@H]2CCS[C@@H]2OC(F)(F)F)n1 | 6 |
| CSc1csc(/C=C/[C@@H]2CCS[C@H]2OC(F)(F)F)n1 | 9 |

C12H22O2Si (±1 kJ/mol):

| isomer | relative enthalpy (kJ/mol) |
| --- | --- |
| C=C[C@@H](C[C@H](C=C)[Si](C)(C)C)OC(C)=O | 0 |
| C=C[C@H](C[C@H](C=C)OC(C)=O)[Si](C)(C)C | 1 |

C4H6BBrO4 (±0.8 kJ/mol):

| isomer | relative enthalpy (kJ/mol) |
| --- | --- |
| O=C(/C=C(\O)B(O)O)CBr | 0 |
| O=C(/C=C(/O)B(O)O)CBr | 8 |

C8H13NO2 (±2 kJ/mol):

| isomer | relative enthalpy (kJ/mol) |
| --- | --- |
| C=C(C)/C=C/N(C)CC(=O)O | 0 |
| COC/C=C/C=C\NC(C)=O | 34 |